## Geometry, calculated (gas phase, Å, at the energy minimum)

27
C9H11ClFN3O2
O 0.3760 1.7809 4.9614
H -3.1560 -2.5950 -1.2805
C 0.7804 -0.3735 -0.1055
H -2.0653 1.0222 -3.3268
H -0.4043 -0.3159 1.7162
H 3.0995 0.1954 -2.4052
F -1.0330 -2.5148 0.2101
N 2.2232 -0.1831 -2.0749
H 1.1882 -1.3652 0.0965
C 0.3775 0.2583 1.2174
H 2.7191 0.4880 -0.1704
H 1.5290 0.0265 -2.7800
N 0.2409 1.2761 3.6484
C -2.7608 -0.7897 -2.4087
C 1.8442 0.4520 -0.8165
H 2.2639 0.8438 3.8657
C -1.3320 -1.6077 -0.7288
H 1.4766 1.4758 -0.9380
O 1.5410 0.2877 2.0498
H -0.5149 2.0783 5.1533
Cl -4.1880 -0.8845 -3.3706
H 0.0124 1.2771 1.0720
N -0.7545 0.3785 -1.8657
C -1.8707 0.2601 -2.5852
C -2.4936 -1.7609 -1.4550
C -0.4649 -0.5379 -0.9393
C 1.3662 0.8274 3.2603
SMILES: NC[C@@H](CO/C=N/O)c1ncc(Cl)cc1F